## Weakest bonds of unstable molecules, computed (isolated molecules, 298.15 K, ±1.8 kJ/mol)

| molecule | weakest bond | bond dissociation enthalpy (kJ/mol) |
| --- | --- | --- |
| CC=CO[N+](=O)[O-] | N-O | 55 |